Effects of one substituent, calculated (gas phase)

Length of the C-C bond

| substituent | molecule | length of the C-C bond (Å) |
| --- | --- | --- |
| nitro | NCC(=O)OC[N+](=O)[O-] | 1.509 |
| bromo | NCC(=O)OCBr | 1.512 |
| methoxycarbonyl | COC(=O)COC(=O)CN | 1.512 |
| cyano | N#CCOC(=O)CN | 1.513 |
| acetoxy | CC(=O)OCOC(=O)CN | 1.513 |
| trifluoromethyl | NCC(=O)OCC(F)(F)F | 1.514 |
| hydroxy | NCC(=O)OCO | 1.514 |
| mercapto | NCC(=O)OCS | 1.514 |
| carbamoyl | NCC(=O)OCC(N)=O | 1.515 |
| hydroxymethyl | NCC(=O)OCCO | 1.516 |
| H | COC(=O)CN | 1.516 |
| methylthio | CSCOC(=O)CN | 1.516 |
| methoxy | COCOC(=O)CN | 1.516 |
| benzyl | NCC(=O)OCCc1ccccc1 | 1.516 |
| cyclopropyl | NCC(=O)OCC1CC1 | 1.516 |
| methyl | CCOC(=O)CN | 1.516 |
| vinyl | C=CCOC(=O)CN | 1.516 |
| tert-butyl | CC(C)(C)COC(=O)CN | 1.516 |
| amino | NCOC(=O)CN | 1.517 |
| dimethylamino | CN(C)COC(=O)CN | 1.517 |

Length of the C-N bond

| substituent | molecule | length of the C-N bond (Å) |
| --- | --- | --- |
| nitro | CN(C)c1cccc(S(=O)(=O)NC[N+](=O)[O-])c1 | 1.414 |
| bromo | CN(C)c1cccc(S(=O)(=O)NCBr)c1 | 1.415 |
| acetoxy | CC(=O)OCNS(=O)(=O)c1cccc(N(C)C)c1 | 1.427 |
| methylsulfonyl | CN(C)c1cccc(S(=O)(=O)NCS(C)(=O)=O)c1 | 1.443 |
| carboxy | CN(C)c1cccc(S(=O)(=O)NCC(=O)O)c1 | 1.448 |
| trifluoromethyl | CN(C)c1cccc(S(=O)(=O)NCC(F)(F)F)c1 | 1.448 |
| formyl | CN(C)c1cccc(S(=O)(=O)NCC=O)c1 | 1.449 |
| methoxycarbonyl | COC(=O)CNS(=O)(=O)c1cccc(N(C)C)c1 | 1.450 |
| acetamido | CC(=O)NCNS(=O)(=O)c1cccc(N(C)C)c1 | 1.451 |
| methoxy | COCNS(=O)(=O)c1cccc(N(C)C)c1 | 1.451 |
| cyano | CN(C)c1cccc(S(=O)(=O)NCC#N)c1 | 1.452 |
| acetyl | CC(=O)CNS(=O)(=O)c1cccc(N(C)C)c1 | 1.452 |
| H | CNS(=O)(=O)c1cccc(N(C)C)c1 | 1.459 |
| carbamoyl | CN(C)c1cccc(S(=O)(=O)NCC(N)=O)c1 | 1.462 |
| isopropyl | CC(C)CNS(=O)(=O)c1cccc(N(C)C)c1 | 1.462 |
| tert-butyl | CN(C)c1cccc(S(=O)(=O)NCC(C)(C)C)c1 | 1.462 |
| ethyl | CCCNS(=O)(=O)c1cccc(N(C)C)c1 | 1.463 |
| methyl | CCNS(=O)(=O)c1cccc(N(C)C)c1 | 1.463 |
| cyclopropyl | CN(C)c1cccc(S(=O)(=O)NCC2CC2)c1 | 1.464 |
| vinyl | C=CCNS(=O)(=O)c1cccc(N(C)C)c1 | 1.464 |

Length of the C:N bond

| substituent | molecule | length of the C:N bond (Å) |
| --- | --- | --- |
| fluoro | CC(=O)Oc1cc(F)no1 | 1.299 |
| acetoxy | CC(=O)Oc1cc(OC(C)=O)on1 | 1.304 |
| bromo | CC(=O)Oc1cc(Br)no1 | 1.305 |
| chloro | CC(=O)Oc1cc(Cl)no1 | 1.305 |
| hydroxy | CC(=O)Oc1cc(O)no1 | 1.305 |
| isopropyl | CC(=O)Oc1cc(C(C)C)no1 | 1.308 |
| carboxy | CC(=O)Oc1cc(C(=O)O)no1 | 1.309 |
| mercapto | CC(=O)Oc1cc(S)no1 | 1.309 |
| carbamoyl | CC(=O)Oc1cc(C(N)=O)no1 | 1.309 |
| cyclopropyl | CC(=O)Oc1cc(C2CC2)no1 | 1.309 |
| amino | CC(=O)Oc1cc(N)no1 | 1.310 |
| methoxycarbonyl | COC(=O)c1cc(OC(C)=O)on1 | 1.311 |
| methylthio | CSc1cc(OC(C)=O)on1 | 1.311 |
| acetamido | CC(=O)Nc1cc(OC(C)=O)on1 | 1.311 |
| acetyl | CC(=O)Oc1cc(C(C)=O)no1 | 1.312 |
| formyl | CC(=O)Oc1cc(C=O)no1 | 1.312 |
| vinyl | C=Cc1cc(OC(C)=O)on1 | 1.314 |
| cyano | CC(=O)Oc1cc(C#N)no1 | 1.314 |
| ethynyl | C#Cc1cc(OC(C)=O)on1 | 1.316 |
| dimethylamino | CC(=O)Oc1cc(N(C)C)no1 | 1.317 |